**Geometry and vibrations (calculated, gas phase, Å, at the energy minimum)**

C[Si](C)(C)C[C@@H](CC=O)B(O)O, C7H17BO3Si:

29
C7H17BO3Si
C -2.03 0.28 1.79
Si -0.70 -0.92 1.26
C -0.17 -1.95 2.72
C -1.38 -2.03 -0.08
C 0.78 0.08 0.66
C 0.56 0.81 -0.67
C 1.53 1.99 -0.81
C 1.19 3.00 -1.87
O 0.27 2.92 -2.64
B 0.68 -0.15 -1.93
O 1.34 -1.34 -1.79
O 0.20 0.17 -3.16
H -2.37 0.90 0.96
H -1.68 0.95 2.58
H -2.91 -0.25 2.17
H 0.25 -1.33 3.52
H -1.01 -2.51 3.14
H 0.60 -2.67 2.44
H -0.64 -2.75 -0.41
H -1.70 -1.46 -0.95
H -2.26 -2.57 0.29
H 1.00 0.80 1.45
H 1.65 -0.57 0.58
H -0.45 1.25 -0.69
H 1.59 2.55 0.13
H 2.56 1.66 -1.00
H 1.85 3.89 -1.90
H 1.38 -1.81 -2.62
H -0.13 1.07 -3.18

Vibrational wavenumbers, cm⁻¹: 25, 50, 54, 100, 112, 146, 148, 162, 169, 187, 200, 205, 213, 218, 228, 260, 278, 325, 436, 479, 574, 610, 646, 665, 674, 676, 698, 704, 709, 738, 757, 774, 783, 831, 861, 876, 883, 919, 1022, 1039, 1065, 1078, 1101, 1137, 1199, 1226, 1287, 1288, 1292, 1296, 1324, 1374, 1410, 1421, 1431, 1451, 1458, 1459, 1461, 1463, 1472, 1474, 1478, 1766, 2945, 2994, 3000, 3004, 3024, 3025, 3026, 3036, 3066, 3100, 3106, 3107, 3109, 3111, 3122, 3754, 3846
Zero-point energy: 150.4 kcal/mol
Entropy at 298.15 K (vibrations below 60 cm^-1 counted as 60): 535.0 J/(mol K)
Rotational constants (GHz): 1.194, 0.469, 0.414

O=C=C(CC(F)F)C1CCC1, C8H10F2O:

21
C8H10F2O
O 0.15 1.74 2.74
C -0.15 0.97 1.92
C -0.51 0.11 0.99
C -0.93 -1.28 1.39
C 0.13 -2.31 1.08
F -0.35 -3.55 1.38
F 1.23 -2.11 1.85
C -0.46 0.52 -0.45
C -0.08 1.97 -0.82
C 0.65 1.42 -2.06
C 0.71 0.05 -1.36
H -1.83 -1.56 0.85
H -1.14 -1.35 2.45
H 0.45 -2.33 0.04
H -1.40 0.26 -0.93
H 0.64 2.38 -0.11
H -0.89 2.68 -0.96
H -0.02 1.39 -2.93
H 1.59 1.89 -2.35
H 1.63 -0.05 -0.77
H 0.57 -0.85 -1.96

Vibrational wavenumbers, cm⁻¹: 32, 50, 67, 96, 115, 168, 229, 265, 327, 421, 455, 486, 545, 558, 582, 711, 743, 794, 874, 898, 924, 942, 958, 1013, 1046, 1066, 1102, 1130, 1155, 1203, 1219, 1244, 1255, 1262, 1266, 1282, 1290, 1324, 1369, 1402, 1419, 1447, 1471, 1483, 1492, 1517, 2177, 3028, 3048, 3055, 3059, 3074, 3100, 3116, 3118, 3124, 3139
Zero-point energy: 105.4 kcal/mol
Entropy at 298.15 K (vibrations below 60 cm^-1 counted as 60): 439.7 J/(mol K)
Rotational constants (GHz): 1.473, 0.720, 0.558

O=C(N[C@@H]1CC[C@@H]2CCCC[C@@H]2SC1)c1cnccn1, C15H21N3OS:

41
C15H21N3OS
O 1.31 -3.73 -0.35
C 1.57 -2.69 -0.93
N 1.37 -1.46 -0.44
C 0.69 -1.23 0.83
C -0.81 -1.09 0.58
C -1.63 -0.54 1.75
C -1.85 0.98 1.76
C -2.52 1.49 0.49
C -2.88 2.97 0.59
C -1.63 3.80 0.89
C -0.96 3.31 2.16
C -0.61 1.82 2.11
S 0.81 1.58 0.98
C 1.33 -0.05 1.55
C 2.18 -2.71 -2.31
C 2.46 -3.93 -2.92
N 2.99 -4.00 -4.14
C 3.24 -2.84 -4.73
C 2.96 -1.62 -4.13
N 2.43 -1.55 -2.91
H 1.54 -0.68 -1.06
H 0.88 -2.13 1.43
H -0.95 -0.47 -0.30
H -1.18 -2.09 0.32
H -1.19 -0.85 2.70
H -2.62 -0.99 1.72
H -2.55 1.18 2.59
H -3.41 0.89 0.29
H -1.85 1.36 -0.36
H -3.61 3.12 1.39
H -3.35 3.31 -0.34
H -0.94 3.72 0.05
H -1.89 4.85 0.99
H -1.64 3.45 3.00
H -0.06 3.88 2.37
H -0.24 1.51 3.09
H 2.41 -0.10 1.43
H 1.12 -0.10 2.62
H 2.24 -4.85 -2.40
H 3.67 -2.87 -5.72
H 3.17 -0.68 -4.63

Vibrational wavenumbers, cm⁻¹: 15, 22, 37, 63, 99, 115, 149, 160, 164, 190, 242, 268, 274, 287, 327, 340, 369, 386, 415, 425, 441, 463, 488, 525, 543, 560, 616, 623, 630, 703, 714, 733, 746, 779, 790, 812, 843, 855, 867, 879, 884, 912, 923, 961, 970, 980, 999, 1011, 1019, 1038, 1056, 1067, 1074, 1083, 1106, 1108, 1130, 1138, 1161, 1175, 1191, 1200, 1213, 1215, 1243, 1253, 1270, 1275, 1290, 1308, 1315, 1318, 1328, 1332, 1354, 1365, 1370, 1379, 1383, 1391, 1398, 1407, 1412, 1434, 1459, 1485, 1487, 1493, 1496, 1496, 1503, 1506, 1564, 1580, 1627, 1738, 2976, 3016, 3017, 3019, 3029, 3031, 3033, 3051, 3054, 3067, 3068, 3074, 3079, 3082, 3086, 3105, 3112, 3182, 3199, 3216, 3578
Zero-point energy: 220.0 kcal/mol
Entropy at 298.15 K (vibrations below 60 cm^-1 counted as 60): 563.2 J/(mol K)
Rotational constants (GHz): 0.708, 0.139, 0.132

O=C(N[C@@H]1CC[C@@H]2CCCC[C@H]2SC1)c1cnccn1, C15H21N3OS:

41
C15H21N3OS
O 2.07 -3.38 0.83
C 1.01 -3.21 0.25
N 0.23 -2.12 0.39
C 0.61 -1.01 1.24
C -0.63 -0.21 1.63
C -1.18 0.74 0.57
C -0.70 2.19 0.69
C -1.59 3.11 -0.15
C -1.22 4.58 0.01
C 0.24 4.81 -0.34
C 1.15 3.90 0.48
C 0.77 2.43 0.31
S 1.99 1.45 1.23
C 1.69 -0.18 0.53
C 0.45 -4.25 -0.68
C 1.15 -5.44 -0.87
N 0.70 -6.40 -1.69
C -0.45 -6.14 -2.30
C -1.15 -4.96 -2.11
N -0.70 -4.00 -1.30
H -0.61 -2.09 -0.16
H 1.06 -1.43 2.14
H -1.39 -0.94 1.92
H -0.39 0.36 2.53
H -2.26 0.76 0.65
H -0.96 0.37 -0.44
H -0.80 2.48 1.75
H -2.63 2.95 0.13
H -1.50 2.82 -1.20
H -1.86 5.20 -0.61
H -1.39 4.88 1.05
H 0.40 4.61 -1.40
H 0.52 5.85 -0.17
H 1.07 4.15 1.54
H 2.19 4.03 0.19
H 0.90 2.15 -0.75
H 2.63 -0.73 0.55
H 1.42 -0.04 -0.52
H 2.09 -5.61 -0.36
H -0.83 -6.90 -2.97
H -2.09 -4.77 -2.62

Vibrational wavenumbers, cm⁻¹: 23, 24, 40, 68, 90, 108, 140, 157, 189, 202, 235, 244, 273, 305, 313, 330, 350, 375, 401, 412, 432, 457, 465, 480, 514, 536, 552, 574, 625, 732, 737, 742, 771, 790, 804, 828, 849, 862, 879, 881, 886, 919, 949, 951, 978, 980, 982, 999, 1038, 1047, 1062, 1070, 1072, 1078, 1108, 1116, 1137, 1143, 1163, 1180, 1192, 1197, 1201, 1217, 1233, 1241, 1268, 1289, 1292, 1294, 1304, 1315, 1319, 1333, 1367, 1370, 1374, 1378, 1387, 1390, 1395, 1400, 1402, 1433, 1468, 1485, 1489, 1491, 1494, 1498, 1503, 1507, 1561, 1580, 1627, 1737, 2991, 3000, 3005, 3013, 3019, 3022, 3026, 3042, 3048, 3060, 3067, 3072, 3076, 3080, 3086, 3097, 3118, 3181, 3197, 3216, 3598
Zero-point energy: 219.7 kcal/mol
Entropy at 298.15 K (vibrations below 60 cm^-1 counted as 60): 567.0 J/(mol K)
Rotational constants (GHz): 0.768, 0.128, 0.118

C=C(C)c1ccncn1, C7H8N2:

17
C7H8N2
C -0.17 0.50 2.29
C 0.28 0.64 1.04
C 1.29 1.69 0.68
C -0.20 -0.25 -0.03
C 0.23 -0.13 -1.35
C -0.29 -1.01 -2.28
N -1.17 -1.95 -1.97
C -1.52 -1.99 -0.68
N -1.10 -1.20 0.30
H 0.17 1.15 3.08
H -0.90 -0.26 2.53
H 2.20 1.25 0.27
H 1.56 2.27 1.56
H 0.89 2.38 -0.07
H 0.95 0.62 -1.64
H 0.02 -0.96 -3.32
H -2.24 -2.75 -0.40

Vibrational wavenumbers, cm⁻¹: 56, 142, 230, 239, 366, 368, 402, 467, 538, 573, 684, 709, 775, 815, 866, 953, 959, 982, 1005, 1021, 1024, 1070, 1106, 1167, 1196, 1216, 1317, 1366, 1412, 1421, 1440, 1494, 1505, 1507, 1588, 1625, 1686, 3034, 3095, 3136, 3160, 3176, 3188, 3225, 3260
Zero-point energy: 86.6 kcal/mol
Entropy at 298.15 K (vibrations below 60 cm^-1 counted as 60): 364.0 J/(mol K)
Rotational constants (GHz): 3.806, 1.272, 0.959

CC(=O)N[C@@H](CCF)OC(C)=O, C7H12FNO3:

24
C7H12FNO3
C 1.34 2.79 -0.06
C 1.19 1.32 0.25
O 1.76 0.80 1.19
N 0.38 0.63 -0.62
C -0.11 -0.70 -0.42
C 0.92 -1.72 0.01
C 2.12 -1.75 -0.91
F 1.70 -2.06 -2.20
O -1.14 -0.74 0.59
C -2.29 -0.13 0.25
C -3.31 -0.23 1.34
O -2.46 0.43 -0.81
H 1.17 3.01 -1.11
H 0.61 3.34 0.53
H 2.33 3.11 0.23
H -0.16 1.18 -1.26
H -0.56 -1.00 -1.36
H 0.44 -2.69 0.02
H 1.26 -1.49 1.02
H 2.82 -2.52 -0.60
H 2.62 -0.79 -0.94
H -4.23 0.24 1.03
H -3.48 -1.28 1.59
H -2.92 0.26 2.24

Vibrational wavenumbers, cm⁻¹: 28, 47, 53, 57, 65, 89, 103, 139, 187, 207, 263, 312, 361, 414, 441, 516, 555, 570, 611, 637, 687, 714, 832, 876, 926, 947, 994, 1009, 1037, 1055, 1060, 1075, 1094, 1143, 1196, 1248, 1273, 1283, 1312, 1356, 1403, 1408, 1418, 1424, 1437, 1474, 1478, 1480, 1487, 1497, 1522, 1562, 1766, 1788, 3056, 3067, 3076, 3079, 3118, 3133, 3136, 3142, 3153, 3167, 3183, 3630
Zero-point energy: 122.7 kcal/mol
Entropy at 298.15 K (vibrations below 60 cm^-1 counted as 60): 499.8 J/(mol K)
Rotational constants (GHz): 1.033, 0.680, 0.506